Conformers, computed (isolated molecules, atoms numbered as in the SMILES, hydrogens last, machine-learned potential, ±0.4 kJ/mol)

**O=C(Nc1cnnnc1)Nc1ncc(O/C=C\Nc2nnn[nH]2)o1**

| conformer | shape | ΔE (kJ/mol) |
| --- | --- | --- |
| 1 | O1-C2-N3-C4 0°; C2-N3-C4-C5 178°; O1-C2-N10-C11 180°; C2-N10-C11-N12 0°; C13-C14-O15-C16 -19°; hydrogen bond N3-H···N12 1.91 Å | 0.00 |
| 2 | O1-C2-N3-C4 0°; C2-N3-C4-C5 180°; O1-C2-N10-C11 179°; C2-N10-C11-N12 1°; C13-C14-O15-C16 114°; hydrogen bond N3-H···N12 1.91 Å | 3.65 |
| 3 | O1-C2-N3-C4 0°; C2-N3-C4-C5 -1°; O1-C2-N10-C11 -179°; C2-N10-C11-N12 -2°; C13-C14-O15-C16 114°; hydrogen bond N3-H···N12 1.91 Å | 4.79 |
| 4 | O1-C2-N3-C4 -2°; C2-N3-C4-C5 -180°; O1-C2-N10-C11 176°; C2-N10-C11-N12 -178°; C13-C14-O15-C16 -17° | 18.12 |
| 5 | O1-C2-N3-C4 -2°; C2-N3-C4-C5 -179°; O1-C2-N10-C11 168°; C2-N10-C11-N12 -163°; C13-C14-O15-C16 -123° | 18.92 |

**O=C(Nc1cnnnc1)c1ccccc1**

| conformer | shape | ΔE (kJ/mol) |
| --- | --- | --- |
| 1 | O1-C2-N3-C4 -1°; C2-N3-C4-C5 -11°; O1-C2-C10-C11 153° | 0.00 |
| 2 | O1-C2-N3-C4 154°; C2-N3-C4-C5 166°; O1-C2-C10-C11 139° | 17.23 |
| 3 | O1-C2-N3-C4 178°; C2-N3-C4-C5 1°; O1-C2-C10-C11 -87° | 26.84 |

**O=C(Nc1cnnnc1)n1nnc(/C=N/c2nnno2)n1**

| conformer | shape | ΔE (kJ/mol) |
| --- | --- | --- |
| 1 | O1-C2-N3-C4 0°; C2-N3-C4-C5 -180°; O1-C2-N10-N11 -180°; N12-C13-C14-N15 2°; C14-N15-C16-N17 31° | 0.00 |
| 2 | O1-C2-N3-C4 -1°; C2-N3-C4-C5 -179°; O1-C2-N10-N11 0°; N12-C13-C14-N15 180°; C14-N15-C16-N17 0° | 0.03 |
| 3 | O1-C2-N3-C4 0°; C2-N3-C4-C5 -1°; O1-C2-N10-N11 180°; N12-C13-C14-N15 179°; C14-N15-C16-N17 2° | 2.00 |
| 4 | O1-C2-N3-C4 0°; C2-N3-C4-C5 1°; O1-C2-N10-N11 0°; N12-C13-C14-N15 0°; C14-N15-C16-N17 0° | 4.59 |
| 5 | O1-C2-N3-C4 -1°; C2-N3-C4-C5 179°; O1-C2-N10-N11 178°; N12-C13-C14-N15 -3°; C14-N15-C16-N17 162° | 7.29 |